# Calculated enthalpies of isomers (isolated molecules, 298.15 K)

## C8H7ClS (±0.5 kcal/mol)

isomer: ΔH relative to the lowest isomer listed (kcal/mol)
S=CCc1ccc(Cl)cc1: 0.0
Cl/C=C\C=C\c1cccs1: 9.5
ClCC=C=Cc1cccs1: 26.3
ClC=C=CCc1cccs1: 31.8

## C13H13ClO2 (±0.7 kcal/mol)

C=C(C)/C=C/C(=O)OCc1ccc(Cl)cc1: 0.0
C=C(C)COC(=O)/C=C/c1ccc(Cl)cc1: 1.5
C#CCCC(=O)C[C@H](O)c1ccc(Cl)cc1: 26.9

## C7H11Cl (±0.18 kcal/mol)

C=C(C)/C=C(/C)CCl: 0.0
C=C(C)/C=C(\C)CCl: 0.4

## C12H12F3N3O3S2 (±1 kcal/mol)

O=C(O)N(C(=O)c1cscn1)[C@]12CCS[C@H]1C[C@H](C(F)(F)F)N2: 0.0
CN(COC(F)(F)F)c1ccccc1NS(=O)(=O)c1cncs1: 40.7
CS[C@H](COc1cc(N)ccc1OC(F)(F)F)Sc1cnon1: 90.9

## C7H12N2O3 (±0.5 kcal/mol)

C=CCOC(=O)NCNC(C)=O: 0.0
CC(=O)CCC(=N)OCC(N)=O: 0.9
NC(=O)CNC(=O)OCC1CC1: 3.9
NC(=O)COC(=O)NCC1CC1: 5.8
CC(=O)NCOC(=N)C[C@H]1CO1: 34.6
CC(=O)NCC(=N)OC[C@H]1CO1: 37.2

## C8H12O3 (±0.2 kcal/mol)

C=CO[C@H](/C=C/[C@H]1CO1)OC: 0.0
C=CO[C@H](/C=C/[C@@H]1CO1)OC: 0.2
C=CO[C@H](/C=C\[C@@H]1CO1)OC: 1.0
C=CO[C@H](/C=C\[C@H]1CO1)OC: 2.8